Electron affinities of radicals (computed, gas phase, 298.15 K, machine-learned potential, ±2 kJ/mol):

| radical | anion | electron affinity (kJ/mol) |
| --- | --- | --- |
| COC(N)(CC[NH])OC | COC(N)(CC[NH-])OC | 120 |
| [CH2]C(=O)NCC(S)(OC)OC | [CH2-]C(=O)NCC(S)(OC)OC | 166 |
| [CH2]C(=O)NCC(F)(OC)OC | [CH2-]C(=O)NCC(F)(OC)OC | 168 |
| COC([NH])(CCN)OC | COC([NH-])(CCN)OC | 177 |
| COC([NH])(Cc1cccs1)OC | COC([NH-])(Cc1cccs1)OC | 194 |
| [CH2]C(=O)OCC(S)(OC)OC | [CH2-]C(=O)OCC(S)(OC)OC | 200 |
| COC([S])(COC(C)=O)OC | COC([S-])(COC(C)=O)OC | 267 |
| COC([S])(CNC(C)=O)OC | COC([S-])(CNC(C)=O)OC | 276 |
| COC(F)(C[N]C(C)=O)OC | COC(F)(C[N-]C(C)=O)OC | 281 |
| COC(S)(C[N]C(C)=O)OC | COC(S)(C[N-]C(C)=O)OC | 303 |